Geometry, calculated (isolated molecules, Å, at the energy minimum)

20
C5H10N2O3
H -0.6718 -2.7040 0.6023
C -0.0013 0.6740 -0.8857
H 2.6586 0.4489 -0.7170
N 0.7847 0.3150 0.2765
O -1.4930 -1.1873 -0.4330
C 0.7923 -1.1338 0.4028
O -2.1824 2.2028 0.0715
H -0.0303 1.7551 -0.9981
O -2.6374 0.4607 1.2810
H 1.2243 -1.6066 -0.4948
C -0.6209 -1.6190 0.6212
C 2.1311 0.8436 0.1641
H 2.0911 1.9284 0.0871
H 0.4104 0.2336 -1.8088
H 1.4009 -1.4153 1.2624
H -1.9958 0.3207 -1.6382
C -1.4148 0.1469 -0.7359
H -1.0032 -1.2509 1.5716
N -2.1416 1.0074 0.3169
H 2.6992 0.5798 1.0541

Structure: CN1CCO[C@@H]([N+](=O)[O-])C1

17
C6H10O
H 1.3496 -0.6759 -1.4292
H -0.2297 2.5736 -2.6489
C -0.2585 1.3246 -0.7565
O 2.2268 -1.0040 0.4265
C -1.6019 0.7246 1.2178
H 0.5410 0.7959 1.0866
C -0.1187 -0.9813 0.1037
H 1.2518 -2.3417 -0.8272
C 1.2155 -1.2891 -0.5345
H -0.2116 -1.5673 1.0200
H -1.6028 0.1361 2.1347
H -1.7261 1.7735 1.4785
H -0.9186 -1.2895 -0.5727
C -0.2458 1.9837 -1.7667
H 3.0815 -1.0835 0.0022
H -2.4547 0.4205 0.6116
C -0.2976 0.4997 0.4542

Structure: C#C[C@@H](C)CCO

30
C10H7FN6O6
O 4.0249 -1.4928 -1.6725
C -3.7851 0.6347 0.5846
O -1.3044 -2.4296 0.0517
C 2.8051 -0.0236 -0.2709
H 1.0737 -0.6573 0.6554
H 1.3804 1.0396 2.4248
C 2.0248 -2.3703 -1.2788
C -0.6921 1.4563 1.1397
C -3.6492 3.1293 0.1809
N -0.0420 -1.9291 -0.1640
C 2.8605 -1.3072 -1.0327
N -2.7225 4.0976 0.0917
H -1.7806 -1.6976 0.4705
O 3.6303 0.8438 -0.4579
C -3.0900 1.9224 0.5251
C 0.6605 -2.6988 -0.9041
F -4.9104 3.3750 -0.0676
N -1.7601 2.2532 0.6255
H 2.4477 1.9019 1.2556
N 3.9929 -2.6888 -2.3597
O -3.2788 -0.4625 0.5925
O -0.9053 0.4506 1.7505
O 0.4669 1.9995 0.8444
H 0.2340 -3.6211 -1.2883
N -1.5713 3.5651 0.3744
C 1.5972 1.2446 1.3817
H 2.5494 -4.1426 -2.5696
N 1.8070 0.0496 0.6569
H -4.8778 0.7546 0.5867
C 2.8143 -3.1965 -2.1265

Structure: O=Cc1c(F)nnn1C(=O)OCNC(=O)c1oncc1/C=N/O

30
C10H7FN6O6
N -0.2061 0.3099 -1.3902
O 1.4546 -1.6296 -2.1638
C 0.2649 -3.3816 -1.4741
C -1.4407 4.2241 2.1691
H -0.0667 -7.0112 -1.1918
O 0.1618 -6.0914 -1.3434
C 1.4890 -3.7797 -2.0980
H 0.7124 0.4658 -1.7717
C -0.6127 -0.9619 -1.1095
N -0.9272 -5.4209 -0.7812
H -0.8499 2.2520 -1.6542
N 1.8526 3.3333 3.5163
C -0.8171 -4.1483 -0.8763
O -1.8361 4.3234 1.0306
O -0.6064 1.8786 0.3577
H -1.6410 -3.5929 -0.4539
H -2.0127 1.1268 -0.8652
N 0.7577 3.0531 1.6971
C 0.6168 3.8328 3.6696
H -2.0313 4.5787 3.0250
H 1.8630 -4.7738 -2.2547
C 0.3227 -2.0190 -1.5578
N 2.1928 -2.7594 -2.5047
O -1.6592 -1.2312 -0.5545
C 0.5616 2.4920 0.3947
C -0.1334 3.6726 2.5293
F 0.2520 4.4140 4.7856
O 1.3782 2.5731 -0.4700
C -0.9764 1.4208 -0.9686
N 1.9369 2.8499 2.3086

Structure: O=Cc1c(F)nnn1C(=O)OCNC(=O)c1oncc1/C=N\O

44
C13H22F3N3O2S
C -0.1157 -0.7807 -1.6724
C -0.4426 -1.7760 2.1186
H -0.6489 -2.8258 2.3632
C -1.8829 -0.2347 0.0042
H -2.0396 1.5366 1.2385
C 0.0803 -1.7449 0.6662
H -0.8182 -1.5629 -1.9676
F 1.3905 4.3444 -1.3280
H 0.3019 2.8729 0.2118
C 1.2701 -1.2156 -2.1479
C 1.7425 3.1077 -1.7006
H -0.3924 0.1146 -2.2313
C 0.5062 0.7524 0.1970
H 1.5167 0.6068 -0.1883
H -0.2715 0.8339 2.0912
C -0.3381 -0.4923 -0.1683
C -1.4694 2.1254 -0.7584
O 1.2380 2.0952 2.0093
H -3.3096 1.3625 0.0497
N 1.5109 -1.9966 0.7144
S 1.6048 -2.9735 -1.9119
H 0.3483 -1.4265 2.7750
H 1.8336 -3.9889 0.1941
O 0.7131 2.2607 -1.7216
H -0.3614 -2.5921 0.1349
H 1.3275 -1.0732 -3.2269
F 2.2515 3.1746 -2.9208
H -1.8079 3.1600 -0.7112
N 0.6446 0.8389 1.6513
H 2.0777 -0.6245 -1.7172
H -1.6380 1.7827 -1.7801
C 2.0967 -2.9835 -0.1368
C -2.4930 -1.0604 1.1328
N -1.6252 -0.9335 2.2929
H -3.4806 -0.6642 1.3731
H -2.6269 -2.1071 0.8258
H -2.1123 -1.1974 3.1378
C -2.2367 1.2397 0.2056
H 2.0494 -1.1495 0.7828
F 2.7204 2.7261 -0.8658
H 2.0501 1.8300 2.4451
C 0.0182 2.0640 -0.4561
H -2.3595 -0.5463 -0.9296
H 3.1774 -2.8789 -0.0746

Structure: ON[C@@H]1[C@@H](OC(F)(F)F)CC[C@@H]2CNC[C@@H]3NCSCC[C@@]231

44
C13H22F3N3O2S
H -0.2029 -3.6985 -0.7720
C 3.1378 0.6856 1.3945
H 1.1480 -3.6853 1.1440
H -3.6248 -0.6127 0.1261
O -0.0841 2.7035 0.6484
H -1.6183 -1.8134 0.9064
C -1.7756 -1.6857 -0.1646
H -0.0196 -0.3656 1.5713
C -1.9879 0.7761 -0.0247
C -0.6687 0.9113 -0.7876
S 3.8857 0.4044 -0.2325
C 0.3954 -2.8171 -0.5387
C 2.5753 0.9467 -1.3472
C 0.3504 -0.2462 -0.5302
F -3.0890 2.7545 1.6113
H 1.4190 0.9551 2.3633
N 0.6971 -2.8181 0.8863
H 1.8240 -1.7447 2.2634
H 3.1016 1.1060 -2.2892
H 0.7416 2.2883 0.9584
F -4.6218 1.5293 0.7555
N 1.6798 0.7773 1.3999
C 0.8662 -0.3702 0.9333
C -0.4188 -1.5679 -0.8654
H 0.9937 0.1389 -2.5247
O -2.7757 1.9226 -0.4343
C 1.5749 -1.7021 1.2012
H 2.5113 -1.7373 0.6310
C 1.4807 -0.0960 -1.5730
H -1.8245 0.8422 1.0498
F -4.2204 3.4771 -0.0738
C -3.6491 2.4051 0.4526
H -2.2598 -2.6014 -0.5092
H -0.9323 0.8046 -1.8481
C -2.6907 -0.5027 -0.4214
H -0.5961 -1.5543 -1.9474
N -0.0971 2.2510 -0.7152
H -2.9386 -0.4330 -1.4837
H 1.9768 -1.0562 -1.7150
H 1.3040 -2.8647 -1.1528
H -0.7718 2.8807 -1.1321
H 3.5287 -0.1203 2.0225
H 2.1731 1.9024 -1.0302
H 3.5025 1.6306 1.7940

Structure: ON[C@@H]1[C@@H](OC(F)(F)F)CC[C@@H]2CNC[C@H]3NCSCC[C@]213